## Vibrations of CC(=O)/C=C\[C@@H](O)C(C)=O, C7H10O3, computed (gas phase, harmonic)

Harmonic vibrations (cm^-1): 34, 53, 78, 119, 142, 158, 178, 301, 308, 329, 382, 428, 479, 508, 568, 613, 641, 700, 750, 822, 876, 984, 985, 1010, 1030, 1046, 1089, 1134, 1214, 1220, 1245, 1276, 1324, 1394, 1404, 1420, 1445, 1472, 1474, 1478, 1484, 1665, 1744, 1767, 3044, 3051, 3054, 3114, 3129, 3158, 3168, 3172, 3179, 3681
Zero-point energy: 421.8 kJ/mol
Entropy at 298.15 K (vibrations below 60 cm^-1 counted as 60): 438.1 J/(mol K)
Rotational constants (GHz): 2.496, 0.792, 0.683